Electron affinities of radicals, calculated (gas phase, 298.15 K, machine-learned potential, ±0.02 eV)

{"radical": "O=C([CH]Oc1ccccc1)C=CC1CC1", "anion": "O=C(C=CC1CC1)[CH-]Oc1ccccc1", "electron_affinity_ev": 1.920}
{"radical": "C=C(C)CC(=N)C[O]", "anion": "C=C(C)CC(=N)C[O-]", "electron_affinity_ev": 2.449}